**Reaction enthalpies from bond strengths (computed, isolated molecules, 298.15 K, bond dissociation enthalpies in kJ/mol, machine-learned potential, ±1.8 kJ/mol)**

CC(F)CO + methane, C → ethane, CC + OCCF: ΔH 32.4 kJ/mol
  broken: C-C in CC(F)CO 392.2, C-H in methane, C 438.0
  formed: C-C in ethane, CC 376.5, C-H in OCCF 421.3